Tautomeric equilibria, calculated (isolated molecules, 298.15 K, ±0.4 kcal/mol)

tautomer A: tautomer B | ΔH (A to B) (kcal/mol) | ΔG (A to B) (kcal/mol)
- C#CCC=CC=CO: C#CCC=CCC=O | -3.5 | -4.0
- N=C(O)CC(O)C(O)F: NC(=O)CC(O)C(O)F | -13.7 | -13.6
- NC(O)=CC(O)C(O)F: NC(=O)CC(O)C(O)F | -23.5 | -23.1
- C=CNC(C#N)=C(O)O: C=CNC(C#N)C(=O)O | -11.9 | -12.2
- CC=NC(C#N)=C(O)O: C=CNC(C#N)C(=O)O | -1.6 | -1.7
- CC=NC(C#N)C(=O)O: C=CNC(C#N)C(=O)O | 5.3 | 5.4
- COOC(C)C=C(O)O: COOC(C)CC(=O)O | -21.5 | -22.2
- O=CC1C=NC(Cl)=N1: O=Cc1c[nH]c(Cl)n1 | -20.7 | -20.1
- O=Cc1cnc(Cl)[nH]1: O=Cc1c[nH]c(Cl)n1 | 1.7 | 1.6
- OC=C1C=NC(Cl)=N1: O=Cc1c[nH]c(Cl)n1 | -11.8 | -12.1
- C=C(O)NC1CN(OC)CCO1: CON1CCOC(NC(C)=O)C1 | -23.0 | -24.0
- CON1CCOC(N=C(C)O)C1: CON1CCOC(NC(C)=O)C1 | -9.7 | -11.0
- NCOC(O)=C(N)Cl: NCOC(=O)C(N)Cl | -24.6 | -25.1
- N=C(Cl)C(O)OCN: NCOC(=O)C(N)Cl | -19.5 | -19.4
- N=C(O)c1cncc(O)c1: NC(=O)c1cncc(O)c1 | -11.9 | -12.2
- NC(=O)C1=CN=CC(=O)C1: NC(=O)c1cncc(O)c1 | -20.7 | -19.9
- N=C(O)C1=CN=CC(=O)C1: NC(=O)c1cncc(O)c1 | -31.8 | -31.5
- O=NCc1c[nH]cn1: ON=Cc1c[nH]cn1 | -19.4 | -18.3
- ON=Cc1cnc[nH]1: ON=Cc1c[nH]cn1 | 1.1 | 1.1
- ONC=C1C=NC=N1: ON=Cc1c[nH]cn1 | -13.8 | -14.2
- O=NCc1cnc[nH]1: ON=Cc1c[nH]cn1 | -20.1 | -19.0
- CC(=O)CC(=O)C(O)CCO: CC(=O)CC(O)C(=O)CCO | -1.1 | -1.3
- CC(O)=CC(=O)C(O)CCO: CC(=O)CC(O)C(=O)CCO | -1.9 | -1.4
- C=C(O)C=C(O)C(O)CCO: CC(=O)CC(O)C(=O)CCO | -22.2 | -21.4
- CC(=O)CC(O)C(O)=CCO: CC(=O)CC(O)C(=O)CCO | -12.2 | -10.9
- C=C(O)OCNC=CC(C)=O: CC(=O)CC=NCOC(C)=O | -17.4 | -17.9
- CC(=O)C=CNCOC(C)=O: CC(=O)CC=NCOC(C)=O | 8.3 | 8.4
- CC(=O)OCN=CC=C(C)O: CC(=O)CC=NCOC(C)=O | 3.8 | 2.7
- C=C(O)C=CNCOC(C)=O: CC(=O)CC=NCOC(C)=O | -7.2 | -8.0
- CN(C)C1=C(O)OC(S)C1: CN(C)C1CC(S)OC1=O | -21.2 | -20.4